Computed reaction enthalpies from bond strengths (gas phase, 298.15 K, bond dissociation enthalpies in kJ/mol, ±2 kJ/mol)

C#CC1CCC(CO)CC1 + ClCl -> OCC1CCC(Cl)CC1 + C#CCl: ΔH -57 kJ/mol
  broken: C-C in C#CC1CCC(CO)CC1 521, Cl-Cl in ClCl 242
  formed: C-Cl in OCC1CCC(Cl)CC1 361, C-Cl in C#CCl 459

CC(=O)OCC(O)CCO + CCl -> CO + CC(=O)OCC(Cl)CCO: ΔH 27 kJ/mol
  broken: O-C in CC(=O)OCC(O)CCO 407, C-Cl in CCl 350
  formed: O-C in CO 384, C-Cl in CC(=O)OCC(Cl)CCO 346

NCC=CS + OO -> NCC=C(O)S + O: ΔH -299 kJ/mol
  broken: C-H in NCC=CS 440, O-O in OO 210
  formed: C-O in NCC=C(O)S 453, H-O in O 496